Distorted molecules: calculated positions (Å), relaxed positions (Å), forces (eV/Å, ±0.009) and work on the way back, half of force times distance (eV); atoms in the order of the SMILES, hydrogens last

# NCCC(=O)C[C@H](O)c1ccc([N+](=O)[O-])cc1

atom x y z x0 y0 z0 Fx Fy Fz work
N1 3.260 -1.990 0.565 3.285 -1.953 0.552 1.404 1.485 -4.250 0.073
C2 3.602 -0.576 0.798 3.662 -0.574 0.856 1.691 0.539 3.694 0.158
C3 3.646 0.288 -0.481 3.630 0.245 -0.426 -2.180 -4.399 1.625 0.157
C4 2.341 0.019 -1.145 2.347 0.078 -1.208 0.618 0.617 -5.312 0.187
O5 2.372 -0.244 -2.391 2.373 -0.166 -2.398 -0.312 0.226 3.133 -0.002
C6 1.044 0.282 -0.483 1.043 0.265 -0.468 0.709 0.163 2.699 0.019
C7 -0.125 0.011 -1.304 -0.172 -0.009 -1.350 -2.554 -0.991 -2.890 0.136
O8 -0.224 0.804 -2.519 -0.208 0.876 -2.450 -1.108 0.272 1.738 0.061
C9 -1.457 0.172 -0.551 -1.438 0.153 -0.551 2.071 -0.842 0.726 0.028
C10 -1.765 -0.799 0.421 -1.785 -0.818 0.389 -2.447 2.611 -1.324 0.021
C11 -2.955 -0.679 1.116 -2.920 -0.676 1.172 1.033 -2.106 2.822 0.094
C12 -3.679 0.478 1.055 -3.703 0.455 0.994 -0.949 0.669 -0.333 0.014
N13 -4.879 0.611 1.875 -4.905 0.618 1.820 -3.117 2.762 -0.570 0.066
O14 -5.203 -0.273 2.661 -5.161 -0.261 2.631 0.553 0.848 -0.645 0.026
O15 -5.630 1.694 1.641 -5.578 1.624 1.651 2.638 -3.617 0.965 0.200
C16 -3.387 1.458 0.127 -3.391 1.431 0.064 0.689 0.203 -1.132 0.032
C17 -2.226 1.288 -0.671 -2.249 1.273 -0.712 -0.544 2.766 -2.010 0.027
H18 3.978 -2.325 -0.164 3.937 -2.356 -0.109 -1.625 0.271 1.537 0.071
H19 3.339 -2.562 1.342 3.320 -2.527 1.384 0.323 -0.933 1.815 0.019
H20 4.670 -0.475 1.342 4.651 -0.472 1.314 -2.116 -0.099 -1.100 0.035
H21 2.859 -0.165 1.599 2.939 -0.178 1.571 1.175 -0.520 -1.574 0.072
H22 4.429 -0.068 -1.080 4.448 -0.040 -1.089 1.037 -0.057 -1.047 0.014
H23 3.700 1.254 -0.202 3.750 1.305 -0.188 0.469 3.282 0.744 0.101
H24 0.995 1.340 -0.097 0.999 1.290 -0.089 0.289 -0.972 -0.147 0.024
H25 1.024 -0.444 0.391 1.043 -0.403 0.395 -0.135 1.046 -0.647 0.019
H26 -0.102 -1.041 -1.671 -0.112 -1.043 -1.704 0.159 0.401 0.489 -0.009
H27 0.591 0.729 -2.977 0.587 0.681 -2.958 1.244 -0.393 -0.516 0.002
H28 -1.268 -1.676 0.447 -1.165 -1.698 0.505 1.820 -2.594 0.305 0.131
H29 -3.172 -1.455 1.932 -3.207 -1.417 1.901 -0.012 1.255 -1.522 0.048
H30 -4.078 2.268 -0.074 -4.035 2.290 -0.042 0.235 -0.001 0.370 0.011
H31 -1.903 2.068 -1.536 -1.986 2.013 -1.453 -1.062 -1.894 2.355 0.194

Sum of the work: 2.027 eV. Energy above the relaxed shape: 2.131 eV

# N#Cc1ccc(CC(=N)Br)cc1

atom x y z x0 y0 z0 Fx Fy Fz work
N1 -0.138 2.052 -4.443 -0.072 2.080 -4.451 0.286 -0.540 2.026 -0.006
C2 -0.111 1.643 -3.337 -0.146 1.630 -3.386 -0.384 1.351 -5.150 0.124
C3 -0.244 1.064 -2.107 -0.236 1.071 -2.068 0.996 1.418 2.252 0.053
C4 -0.121 1.930 -1.031 -0.180 1.907 -0.953 -1.391 -2.908 5.486 0.288
C5 -0.277 1.411 0.390 -0.263 1.360 0.320 0.585 -3.366 -6.980 0.334
C6 -0.365 -0.043 0.476 -0.403 -0.014 0.493 -0.161 2.037 1.508 0.045
C7 -0.364 -0.598 1.921 -0.468 -0.623 1.870 -5.692 -1.275 -2.714 0.381
C8 0.750 -1.379 2.191 0.792 -1.376 2.188 4.290 -3.487 1.129 0.083
N9 0.881 -2.667 2.227 0.858 -2.626 2.248 -2.360 2.914 -0.217 0.085
Br10 2.312 -0.227 2.408 2.322 -0.219 2.451 0.267 -0.028 0.177 0.005
C11 -0.496 -0.887 -0.627 -0.458 -0.843 -0.629 1.439 4.371 -1.664 0.125
C12 -0.329 -0.265 -1.933 -0.376 -0.309 -1.905 -1.623 -4.632 1.633 0.163
H13 -0.099 2.951 -1.094 -0.071 2.973 -1.089 0.296 2.347 -0.720 0.028
H14 -0.258 2.023 1.203 -0.213 2.006 1.185 0.154 1.484 1.998 -0.027
H15 -0.668 0.184 2.575 -0.619 0.153 2.618 0.463 0.453 0.845 0.022
H16 -1.241 -1.385 1.943 -1.284 -1.342 1.932 1.268 1.438 0.059 0.003
H17 1.784 -2.961 2.484 1.792 -2.969 2.451 1.435 -0.268 0.108 0.005
H18 -0.529 -1.911 -0.521 -0.559 -1.912 -0.498 -0.227 -2.013 0.159 0.006
H19 -0.468 -0.974 -2.760 -0.419 -0.949 -2.774 0.358 0.704 0.066 0.017

Sum of the work: 1.736 eV. Energy above the relaxed shape: 1.761 eV